**Calculated conformers (isolated molecules, atoms numbered as in the SMILES, hydrogens last, machine-learned potential, ±0.1 kcal/mol)**

O=C[C@H](/C=C/F)C(F)F:

conformer	shape	energy above the lowest (kcal/mol)
1	O1-C2-C3-C4 137°; C2-C3-C4-C5 113°; C2-C3-C7-F8 -168°	0.00
2	O1-C2-C3-C4 101°; C2-C3-C4-C5 -24°; C2-C3-C7-F8 177°	0.38
3	O1-C2-C3-C4 16°; C2-C3-C4-C5 138°; C2-C3-C7-F8 -169°	0.56
4	O1-C2-C3-C4 -108°; C2-C3-C4-C5 114°; C2-C3-C7-F8 -54°	0.58

14
O=C[C@H](/C=C/F)C(F)F conformer 1, 0.00 kcal/mol
O -0.663 1.481 -2.148
C -0.709 1.289 -0.961
C -0.334 -0.028 -0.296
C 0.490 0.206 0.932
C 0.029 -0.086 2.138
F 0.753 0.141 3.238
C 0.346 -0.950 -1.288
F 0.429 -2.198 -0.762
F 1.614 -0.524 -1.516
H -1.051 2.072 -0.263
H -1.280 -0.501 -0.010
H 1.479 0.628 0.823
H -0.934 -0.524 2.356
H -0.170 -1.006 -2.242

14
O=C[C@H](/C=C/F)C(F)F conformer 2, 0.38 kcal/mol
O 0.572 -1.351 1.711
C 0.016 -1.413 0.643
C -0.629 -0.224 -0.036
C 0.274 0.314 -1.113
C 1.588 0.131 -1.107
F 2.358 0.647 -2.069
C -0.988 0.848 0.973
F -1.501 1.925 0.323
F -1.957 0.382 1.799
H -0.014 -2.354 0.069
H -1.563 -0.560 -0.494
H -0.170 0.898 -1.906
H 2.157 -0.416 -0.369
H -0.143 1.172 1.576

14
O=C[C@H](/C=C/F)C(F)F conformer 3, 0.56 kcal/mol
O -2.411 0.240 0.709
C -1.432 0.935 0.618
C -0.103 0.435 0.066
C -0.254 -0.850 -0.683
C 0.386 -1.058 -1.823
F 0.270 -2.209 -2.492
C 0.873 0.286 1.224
F 2.120 0.070 0.747
F 0.914 1.443 1.938
H -1.441 1.983 0.952
H 0.315 1.221 -0.569
H -0.902 -1.614 -0.277
H 1.045 -0.356 -2.314
H 0.620 -0.526 1.904

14
O=C[C@H](/C=C/F)C(F)F conformer 4, 0.58 kcal/mol
O -2.152 1.535 0.254
C -1.635 0.506 -0.096
C -0.244 0.091 0.362
C 0.727 0.214 -0.773
C 1.709 1.104 -0.745
F 2.570 1.224 -1.760
C -0.266 -1.329 0.892
F -1.215 -1.443 1.854
F -0.604 -2.192 -0.105
H -2.138 -0.182 -0.794
H 0.037 0.754 1.181
H 0.613 -0.431 -1.634
H 1.909 1.798 0.058
H 0.688 -1.648 1.307

O=C[C@H](/C=C\F)C(F)F:

conformer	shape	energy above the lowest (kcal/mol)
1	O1-C2-C3-C4 135°; C2-C3-C4-C5 97°; C2-C3-C7-F8 74°	0.00
2	O1-C2-C3-C4 145°; C2-C3-C4-C5 -35°; C2-C3-C7-F8 74°	1.31
3	O1-C2-C3-C4 -1°; C2-C3-C4-C5 -107°; C2-C3-C7-F8 -172°	2.70
4	O1-C2-C3-C4 -128°; C2-C3-C4-C5 -96°; C2-C3-C7-F8 49°	5.07

14
O=C[C@H](/C=C\F)C(F)F conformer 1, 0.00 kcal/mol
O -1.322 0.832 2.124
C -1.246 0.650 0.937
C 0.057 0.370 0.201
C -0.114 -0.756 -0.772
C -0.350 -0.578 -2.063
F -0.429 0.650 -2.600
C 1.181 0.119 1.182
F 1.041 -1.108 1.746
F 2.369 0.123 0.525
H -2.137 0.688 0.288
H 0.294 1.285 -0.349
H -0.070 -1.771 -0.407
H -0.493 -1.360 -2.792
H 1.220 0.855 1.981

14
O=C[C@H](/C=C\F)C(F)F conformer 2, 1.31 kcal/mol
O 1.853 -1.650 0.108
C 1.004 -1.034 0.700
C 0.511 0.337 0.268
C -0.950 0.561 0.526
C -1.881 -0.377 0.427
F -1.578 -1.640 0.096
C 0.895 0.621 -1.173
F 0.120 -0.097 -2.016
F 0.674 1.936 -1.443
H 0.564 -1.415 1.635
H 1.077 1.048 0.879
H -1.289 1.553 0.781
H -2.936 -0.233 0.595
H 1.936 0.390 -1.384

14
O=C[C@H](/C=C\F)C(F)F conformer 3, 2.70 kcal/mol
O 2.317 0.896 -0.274
C 1.503 0.770 0.604
C 0.321 -0.191 0.523
C 0.290 -0.917 -0.785
C -0.538 -0.739 -1.802
F -1.532 0.164 -1.788
C -0.961 0.524 0.914
F -1.971 -0.369 1.015
F -0.785 1.068 2.152
H 1.580 1.337 1.544
H 0.481 -0.915 1.331
H 1.063 -1.653 -0.944
H -0.498 -1.290 -2.728
H -1.268 1.317 0.238

14
O=C[C@H](/C=C\F)C(F)F conformer 4, 5.07 kcal/mol
O 0.049 0.562 2.773
C 0.435 0.411 1.642
C -0.481 -0.030 0.504
C 0.126 -1.204 -0.209
C 0.865 -1.252 -1.311
F 1.181 -0.186 -2.045
C -0.829 1.195 -0.327
F 0.281 1.904 -0.656
F -1.450 0.840 -1.474
H 1.486 0.579 1.360
H -1.414 -0.351 0.969
H -0.026 -2.163 0.266
H 1.267 -2.168 -1.717
H -1.490 1.862 0.225

N#Cc1cc(CS[C@H]2CC[C@H]3OCC[C@H]3C2)cc(C(N)=O)c1:

conformer	shape	energy above the lowest (kcal/mol)
1	C4-C5-C6-S7 -79°; C5-C6-S7-C8 -59°; C6-S7-C8-C9 172°; C17-C18-C19-N20 160°; C18-C19-N20-H40 -19°; S7 on C8 equatorial; O12 on C11 axial; C14 on C15 equatorial	0.00
2	C4-C5-C6-S7 -72°; C5-C6-S7-C8 -60°; C6-S7-C8-C9 94°; C17-C18-C19-N20 -165°; C18-C19-N20-H40 19°; S7 on C8 equatorial; O12 on C11 axial; C14 on C15 equatorial	1.57
3	C4-C5-C6-S7 -85°; C5-C6-S7-C8 -169°; C6-S7-C8-C9 174°; C17-C18-C19-N20 -161°; C18-C19-N20-H40 173°; S7 on C8 equatorial; O12 on C11 axial; C14 on C15 equatorial	2.58
4	C4-C5-C6-S7 -86°; C5-C6-S7-C8 -174°; C6-S7-C8-C9 -57°; C17-C18-C19-N20 -160°; C18-C19-N20-H40 173°; S7 on C8 equatorial; O12 on C11 axial; C14 on C15 equatorial	2.71
5	C4-C5-C6-S7 -91°; C5-C6-S7-C8 -174°; C6-S7-C8-C9 -57°; C17-C18-C19-N20 19°; C18-C19-N20-H40 21°; S7 on C8 equatorial; O12 on C11 axial; C14 on C15 equatorial	3.40

N#Cc1cc(CS[C@H]2CC[C@H]3OCC[C@@H]3C2)cc(C(N)=O)c1:

conformer	shape	energy above the lowest (kcal/mol)
1	C4-C5-C6-S7 -71°; C5-C6-S7-C8 -61°; C6-S7-C8-C9 164°; C17-C18-C19-N20 161°; C18-C19-N20-H40 -174°; S7 on C8 axial; O12 on C11 equatorial; C14 on C15 equatorial	0.00
2	C4-C5-C6-S7 -69°; C5-C6-S7-C8 -60°; C6-S7-C8-C9 168°; C17-C18-C19-N20 -164°; C18-C19-N20-H40 19°; S7 on C8 axial; O12 on C11 equatorial; C14 on C15 equatorial	0.16
3	C4-C5-C6-S7 -114°; C5-C6-S7-C8 60°; C6-S7-C8-C9 69°; C17-C18-C19-N20 -19°; C18-C19-N20-H40 -173°; S7 on C8 axial; O12 on C11 equatorial; C14 on C15 equatorial	0.24
4	C4-C5-C6-S7 -111°; C5-C6-S7-C8 60°; C6-S7-C8-C9 70°; C17-C18-C19-N20 162°; C18-C19-N20-H40 -173°; S7 on C8 axial; O12 on C11 equatorial; C14 on C15 equatorial	0.52
5	C4-C5-C6-S7 -117°; C5-C6-S7-C8 55°; C6-S7-C8-C9 68°; C17-C18-C19-N20 162°; C18-C19-N20-H40 -21°; S7 on C8 axial; O12 on C11 equatorial; C14 on C15 equatorial	0.52

N#Cc1cc(CS[C@H]2CC[C@@H]3OCC[C@@H]3C2)cc(C(N)=O)c1:

conformer	shape	energy above the lowest (kcal/mol)
1	C4-C5-C6-S7 -120°; C5-C6-S7-C8 56°; C6-S7-C8-C9 64°; C17-C18-C19-N20 21°; C18-C19-N20-H40 20°; S7 on C8 axial; O12 on C11 axial; C14 on C15 equatorial	0.00
2	C4-C5-C6-S7 85°; C5-C6-S7-C8 62°; C6-S7-C8-C9 70°; C17-C18-C19-N20 -157°; C18-C19-N20-H40 175°; S7 on C8 equatorial; O12 on C11 equatorial; C14 on C15 axial	0.04
3	C4-C5-C6-S7 -63°; C5-C6-S7-C8 -65°; C6-S7-C8-C9 89°; C17-C18-C19-N20 -161°; C18-C19-N20-H40 21°; S7 on C8 axial; O12 on C11 axial; C14 on C15 equatorial	0.27
4	C4-C5-C6-S7 -114°; C5-C6-S7-C8 65°; C6-S7-C8-C9 149°; C17-C18-C19-N20 -159°; C18-C19-N20-H40 21°; S7 on C8 axial; O12 on C11 axial; C14 on C15 equatorial	0.43
5	C4-C5-C6-S7 -58°; C5-C6-S7-C8 -66°; C6-S7-C8-C9 -47°; C17-C18-C19-N20 161°; C18-C19-N20-H40 -174°; S7 on C8 equatorial; O12 on C11 equatorial; C14 on C15 axial	2.14

CO/N=C\c1nonc1F:

conformer	shape	energy above the lowest (kcal/mol)
1	C1-O2-N3-C4 180°; N3-C4-C5-N6 148°	0.00
2	C1-O2-N3-C4 180°; N3-C4-C5-N6 0°	0.84

14
CO/N=C\c1nonc1F conformer 1, 0.00 kcal/mol
C 2.138 -1.098 -1.039
O 0.996 -0.513 -0.419
N 1.009 0.842 -0.657
C 0.002 1.432 -0.132
C -1.079 0.810 0.633
N -1.651 1.485 1.597
O -2.624 0.679 2.110
N -2.686 -0.516 1.448
C -1.754 -0.442 0.553
F -1.565 -1.410 -0.300
H 3.050 -0.689 -0.612
H 2.066 -2.161 -0.829
H 2.116 -0.923 -2.112
H -0.019 2.506 -0.242

14
CO/N=C\c1nonc1F conformer 2, 0.84 kcal/mol
C -1.480 -2.310 0.856
O -0.846 -1.081 0.512
N 0.225 -1.350 -0.295
C 0.853 -0.290 -0.652
C 0.567 1.095 -0.308
N -0.401 1.566 0.442
O -0.234 2.926 0.453
N 0.846 3.323 -0.294
C 1.325 2.215 -0.750
F 2.383 2.172 -1.523
H -2.320 -2.033 1.486
H -1.830 -2.818 -0.039
H -0.792 -2.950 1.404
H 1.706 -0.465 -1.291